**Heats of reaction (computed, gas phase, 298.15 K, from a machine-learned potential, ±3 kJ/mol)**

reaction: heat of reaction (kJ/mol) | Gibbs energy of reaction (kJ/mol)
CN=CCCO + methane (C) = CC=NC + ethanol (CCO): 22.1 | 10.9
CN=CCCO + chlorine (ClCl) = OCCC=NCCl + hydrogen chloride (Cl): -115.7 | -114.6
CN=CCCO + methane (C) = C=NC + 1-propanol (CCCO): 47.0 | 36.6
CN=CCCO = CN=CCC=O + hydrogen ([H][H]): 87.0 | 46.6
CN=CCCO = C=CC=NC + water (O): 36.0 | -11.7
CN=CCCO + hydrogen ([H][H]) = CNCCCO: -80.7 | -43.7
CN=CCCO + chlorine (ClCl) = CN=CC(Cl)CO + hydrogen chloride (Cl): -115.9 | -113.9
Nc1c[nH]c(C=O)n1 + hydrogen cyanide (C#N) = N#CC(O)c1nc(N)c[nH]1: -32.2 | 12.5
Nc1c[nH]c(C=O)n1 + methane (C) = formaldehyde (C=O) + Cc1nc(N)c[nH]1: 56.5 | 47.0
Nc1c[nH]c(C=O)n1 + hydroxylamine (NO) = Nc1c[nH]c(C=NO)n1 + water (O): -56.5 | -49.5
Nc1c[nH]c(C=O)n1 + chlorine (ClCl) = Nc1nc(C=O)[nH]c1Cl + hydrogen chloride (Cl): -110.1 | -108.6
Nc1c[nH]c(C=O)n1 + water (O) = Nc1c[nH]c(C(O)O)n1: -11.4 | 34.5
Nc1c[nH]c(C=O)n1 + hydrogen ([H][H]) = Nc1c[nH]c(CO)n1: -55.1 | -21.3
Nc1c[nH]c(C=O)n1 + nitric acid (O[N+](=O)[O-]) = Nc1nc(C=O)[nH]c1[N+](=O)[O-] + water (O): -132.7 | -125.8
Nc1c[nH]c(C=O)n1 + hydrogen peroxide (OO) = Nc1c[nH]c(C(=O)O)n1 + water (O): -361.6 | -355.5
COC(=O)CNC(=O)CC(F)(F)F + chlorine (ClCl) = O=C(CC(F)(F)F)NCC(=O)OCCl + hydrogen chloride (Cl): -107.7 | -104.3
COC(=O)CNC(=O)CC(F)(F)F + methane (C) = CC(F)(F)F + COC(=O)CNC(C)=O: -7.8 | -18.4
COC(=O)CNC(=O)CC(F)(F)F + water (O) = COC(=O)CN + O=C(O)CC(F)(F)F: 31.4 | 22.8
COC(=O)CNC(=O)CC(F)(F)F + methane (C) = CCNC(=O)CC(F)(F)F + methyl formate (COC=O): 35.9 | 26.9
COC(=O)CNC(=O)CC(F)(F)F + water (O) = methanol (CO) + O=C(O)CNC(=O)CC(F)(F)F: 22.2 | 16.9
COC(=O)CNC(=O)CC(F)(F)F + chlorine (ClCl) = COC(=O)CNC(=O)C(Cl)C(F)(F)F + hydrogen chloride (Cl): -95.5 | -92.0
COCCC(=O)C(=O)CCCl + methylamine (CN) = CN=C(CCOC)C(=O)CCCl + water (O): -19.9 | -14.7
COCCC(=O)C(=O)CCCl + hydroxylamine (NO) = COCCC(=O)C(CCCl)=NO + water (O): -57.4 | -51.6
COCCC(=O)C(=O)CCCl + methane (C) = CCC(=O)C(=O)CCCl + dimethyl ether (COC): 24.3 | 12.6
COCCC(=O)C(=O)CCCl + hydrogen ([H][H]) = COCCC(O)C(=O)CCCl: -89.4 | -52.9
COCCC(=O)C(=O)CCCl + water (O) = COCCC(=O)C(=O)CCO + hydrogen chloride (Cl): 18.9 | 22.6
COCCC(=O)C(=O)CCCl + water (O) = COCCC(=O)C(O)(O)CCCl: -41.1 | 10.4
COCCC(=O)C(=O)CCCl + hydrogen cyanide (C#N) = COCCC(=O)C(O)(C#N)CCCl: -57.1 | -7.9
COCCC(=O)C(=O)CCCl + hydrogen ([H][H]) = COCCC(=O)C(O)CCCl: -82.6 | -44.8